**Computed electron affinities of radicals (gas phase, 298.15 K, ±0.5 kcal/mol)**

radical,anion,electron affinity (kcal/mol)
CP(C)CC[CH]C=O,CP(C)CC[CH-]C=O,43.2
CP(C)CC[CH]S(C)=O,CP(C)CC[CH-]S(C)=O,37.1
[CH2]S(=O)CCCP(C)C,[CH2-]S(=O)CCCP(C)C,41.6
CS(=O)(=O)[CH]CCCO,CS(=O)(=O)[CH-]CCCO,53.0
CS(=O)(=O)CCCC[O],CS(=O)(=O)CCCC[O-],61.5
[CH2]S(=O)(=O)CCCF,[CH2-]S(=O)(=O)CCCF,55.8
CS(=O)(=O)[CH]CCF,CS(=O)(=O)[CH-]CCF,52.3
[CH2]S(=O)(=O)CCCO,[CH2-]S(=O)(=O)CCCO,58.1
CS(=O)(=O)[CH]CCO,CS(=O)(=O)[CH-]CCO,52.0
CS(=O)(=O)CCC[O],CS(=O)(=O)CCC[O-],60.8
[CH2]S(=O)CCCB(O)O,[CH2-]S(=O)CCCB(O)O,52.0
CS(=O)[CH]CCB(O)O,CS(=O)[CH-]CCB(O)O,46.0
CS(=O)CCCB([O])O,CS(=O)CCCB([O-])O,78.2
[CH2]S(=O)CCCBr,[CH2-]S(=O)CCCBr,45.5
CS(=O)[CH]CCBr,CS(=O)[CH-]CCBr,46.0
[CH2]S(=O)CCCC1CC1,[CH2-]S(=O)CCCC1CC1,40.9
CS(=O)[CH]CCC1CC1,CS(=O)[CH-]CCC1CC1,36.2
[CH2]S(=O)CCCC=O,[CH2-]S(=O)CCCC=O,45.0
CS(=O)[CH]CCC=O,CS(=O)[CH-]CCC=O,39.2
CS(=O)CC[CH]C=O,CS(=O)CC[CH-]C=O,53.1
CSCC[CH]C(=O)OO,CSCC[CH-]C(=O)OO,53.3
CSCCCC(=O)O[O],CSCCCC(=O)O[O-],60.6